Weakest bonds (computed, isolated molecules, 298.15 K, from a machine-learned potential, ±2 kJ/mol)

| molecule | weakest bond | bond dissociation enthalpy (kJ/mol) |
| --- | --- | --- |
| O=C(Cc1ccc([N+](=O)[O-])cc1)OO | O-O | 192 |
| NC(=O)CC(=O)OO[N+](=O)[O-] | N-O | 124 |
| O=C(Cc1cccs1)OO[N+](=O)[O-] | N-O | 120 |
| C=CCCCC(=O)OO | O-O | 193 |
| C=C(C)CO[N+](=O)[O-] | N-O | 172 |